Electron affinities of radicals (calculated, isolated molecules, 298.15 K, ±2 kJ/mol)

radical	anion	electron affinity (kJ/mol)
COc1ccccc1[O]	COc1ccccc1[O-]	212